## Conformers of CC#C[C@@H]1CC[C@H]([C@@H]2CO2)C1, calculated (isolated molecules, atoms numbered as in the SMILES, hydrogens last, ±0.4 kJ/mol)

conformer,shape,relative energy (kJ/mol)
1,C6-C7-C8-C9 146°,0.0
2,C6-C7-C8-C9 28°,0.5
3,C6-C7-C8-C9 -90°,0.5
4,C6-C7-C8-C9 -93°,0.9
5,C6-C7-C8-C9 143°,3.6